**Bond lengths and angles (calculated, gas phase, atoms numbered as in the SMILES, hydrogens last)**

**C=C[C@@H](C(N)=O)C(C)(C)OC(=O)c1ccc2c(c1)[C@](N)(O)CSC2**

bond: length (Å)
- C1=C2: 1.332
- C2-C3: 1.502
- C3-C4: 1.531
- C4-N5: 1.357
- C4=O6: 1.216
- C3-C7: 1.545
- C7-C8: 1.520
- C7-C9: 1.519
- C7-O10: 1.463
- O10-C11: 1.343
- C11=O12: 1.206
- C11-C13: 1.489
- C13:C14: 1.394
- C14:C15: 1.383
- C15:C16: 1.400
- C16:C17: 1.399
- C17:C18: 1.395
- C17-C19: 1.525
- C19-N20: 1.455
- C19-O21: 1.417
- C19-C22: 1.523
- C22-S23: 1.799
- S23-C24: 1.801
- C18:C13: 1.388
- C24-C16: 1.508

angle: value (degrees)
- C1-C2-C3: 123.2
- C2-C3-C4: 110.6
- C2-C3-C7: 113.3
- C4-C3-C7: 113.3
- C3-C4-N5: 116.3
- C3-C4-O6: 121.1
- N5-C4-O6: 122.6
- C3-C7-C8: 110.3
- C3-C7-C9: 109.9
- C3-C7-O10: 103.9
- C8-C7-C9: 112.0
- C8-C7-O10: 110.7
- C9-C7-O10: 109.9
- C7-O10-C11: 120.9

**C=C[C@@H]([C@@H](N)N(C)C)[C@@](C)(OC)c1cncnc1C(F)(F)C#N**

bond: length (Å)
- C1=C2: 1.334
- C2-C3: 1.503
- C3-C4: 1.551
- C4-N5: 1.458
- C4-N6: 1.463
- N6-C7: 1.459
- N6-C8: 1.458
- C3-C9: 1.557
- C9-C10: 1.530
- C9-O11: 1.432
- O11-C12: 1.419
- C9-C13: 1.535
- C13:C14: 1.402
- C14:N15: 1.330
- N15:C16: 1.330
- C16:N17: 1.325
- N17:C18: 1.334
- C18-C19: 1.535
- C19-F20: 1.344
- C19-F21: 1.349
- C19-C22: 1.482
- C22#N23: 1.155
- C18:C13: 1.402

angle: value (degrees)
- C1-C2-C3: 122.6
- C2-C3-C4: 114.8
- C2-C3-C9: 112.4
- C4-C3-C9: 114.0
- C3-C4-N5: 112.9
- C3-C4-N6: 114.2
- N5-C4-N6: 112.6
- C4-N6-C7: 109.9
- C4-N6-C8: 113.9
- C7-N6-C8: 108.6
- C3-C9-C10: 110.7
- C3-C9-O11: 104.1
- C3-C9-C13: 112.9
- C10-C9-O11: 110.7

**C=C[C@@H]([C@@H](N)N(C)C)[C@](C)(OC)c1cncnc1C(F)(F)C#N**

bond: length (Å)
- C1=C2: 1.332
- C2-C3: 1.502
- C3-C4: 1.550
- C4-N5: 1.453
- C4-N6: 1.463
- N6-C7: 1.448
- N6-C8: 1.450
- C3-C9: 1.563
- C9-C10: 1.530
- C9-O11: 1.422
- O11-C12: 1.416
- C9-C13: 1.533
- C13:C14: 1.399
- C14:N15: 1.331
- N15:C16: 1.328
- C16:N17: 1.326
- N17:C18: 1.334
- C18-C19: 1.528
- C19-F20: 1.349
- C19-F21: 1.352
- C19-C22: 1.487
- C22#N23: 1.154
- C18:C13: 1.403

angle: value (degrees)
- C1-C2-C3: 124.3
- C2-C3-C4: 109.4
- C2-C3-C9: 111.3
- C4-C3-C9: 114.2
- C3-C4-N5: 111.2
- C3-C4-N6: 114.3
- N5-C4-N6: 110.4
- C4-N6-C7: 115.6
- C4-N6-C8: 117.0
- C7-N6-C8: 112.1
- C3-C9-C10: 110.2
- C3-C9-O11: 105.2
- C3-C9-C13: 110.2
- C10-C9-O11: 111.5

**C=C[C@@H]([C@H](N)N(C)C)[C@](C)(OC)c1cncnc1C(F)(F)C#N**

bond: length (Å)
- C1=C2: 1.333
- C2-C3: 1.503
- C3-C4: 1.543
- C4-N5: 1.452
- C4-N6: 1.467
- N6-C7: 1.455
- N6-C8: 1.453
- C3-C9: 1.564
- C9-C10: 1.528
- C9-O11: 1.423
- O11-C12: 1.421
- C9-C13: 1.526
- C13:C14: 1.400
- C14:N15: 1.327
- N15:C16: 1.332
- C16:N17: 1.325
- N17:C18: 1.333
- C18-C19: 1.535
- C19-F20: 1.343
- C19-F21: 1.355
- C19-C22: 1.483
- C22#N23: 1.155
- C18:C13: 1.399

angle: value (degrees)
- C1-C2-C3: 123.6
- C2-C3-C4: 109.4
- C2-C3-C9: 112.8
- C4-C3-C9: 114.6
- C3-C4-N5: 110.4
- C3-C4-N6: 109.3
- N5-C4-N6: 109.4
- C4-N6-C7: 110.6
- C4-N6-C8: 111.4
- C7-N6-C8: 109.3
- C3-C9-C10: 110.0
- C3-C9-O11: 110.0
- C3-C9-C13: 110.6
- C10-C9-O11: 112.8

**C=C[C@@H]([C@@H](/N=C\c1nn[nH]n1)Oc1ccoc1)S(N)(=O)=O**

bond: length (Å)
- C1=C2: 1.332
- C2-C3: 1.500
- C3-C4: 1.526
- C4-N5: 1.445
- N5=C6: 1.272
- C6-C7: 1.467
- C7:N8: 1.359
- N8:N9: 1.303
- N9:N10: 1.321
- N10:N11: 1.317
- C4-O12: 1.425
- O12-C13: 1.370
- C13:C14: 1.432
- C14:C15: 1.354
- C15:O16: 1.360
- O16:C17: 1.359
- C3-S18: 1.810
- S18-N19: 1.629
- S18=O20: 1.428
- S18=O21: 1.427
- N11:C7: 1.331
- C17:C13: 1.355

angle: value (degrees)
- C1-C2-C3: 126.1
- C2-C3-C4: 118.6
- C2-C3-S18: 109.7
- C4-C3-S18: 109.4
- C3-C4-N5: 111.9
- C3-C4-O12: 108.6
- N5-C4-O12: 108.1
- C4-N5-C6: 121.0
- N5-C6-C7: 129.6
- C6-C7-N8: 120.7
- C6-C7-N11: 127.4
- N8-C7-N11: 112.0
- C7-N8-N9: 106.4
- N8-N9-N10: 105.6

**C=C[C@@H]([C@H](/N=C\c1nn[nH]n1)Oc1ccoc1)S(N)(=O)=O**

bond: length (Å)
- C1=C2: 1.331
- C2-C3: 1.496
- C3-C4: 1.531
- C4-N5: 1.454
- N5=C6: 1.273
- C6-C7: 1.465
- C7:N8: 1.358
- N8:N9: 1.303
- N9:N10: 1.323
- N10:N11: 1.315
- C4-O12: 1.418
- O12-C13: 1.357
- C13:C14: 1.429
- C14:C15: 1.354
- C15:O16: 1.354
- O16:C17: 1.368
- C3-S18: 1.804
- S18-N19: 1.630
- S18=O20: 1.429
- S18=O21: 1.425
- N11:C7: 1.330
- C17:C13: 1.360

angle: value (degrees)
- C1-C2-C3: 123.0
- C2-C3-C4: 112.8
- C2-C3-S18: 111.8
- C4-C3-S18: 110.0
- C3-C4-N5: 109.4
- C3-C4-O12: 109.4
- N5-C4-O12: 107.1
- C4-N5-C6: 119.4
- N5-C6-C7: 129.9
- C6-C7-N8: 120.2
- C6-C7-N11: 127.6
- N8-C7-N11: 112.1
- C7-N8-N9: 106.4
- N8-N9-N10: 105.4